**Reaction energies (computed, isolated molecules, 298.15 K, ±0.6 kcal/mol)**

reaction,ΔH (kcal/mol)
C=C(C)CPCC(C)=O + Br → CC(=O)CPCC(C)(C)Br,-16.8
O=CCCC(F)F + ClCl → O=CCC(Cl)C(F)F + Cl,-26.1
NCc1nsc(F)n1 + ClCl → NC(Cl)c1nsc(F)n1 + Cl,-32.4
C[Si](C)(C)N1CC1F + ClCl → C[Si](C)(CCl)N1CC1F + Cl,-25.9
CC1COC(N)C1 + ClCl → CC1CC(N)OC1Cl + Cl,-36.3
CC#CC(C)=O + C → CC#CC + CC=O,6.0
NCCC#CCCl + [H][H] → NCCC=CCCl,-41.5